# Vibrations, calculated (gas phase, harmonic)

## CC(=O)O[C@@H](C#N)CC(C)(C)C, C9H15NO2

Harmonic vibrations (cm^-1): 15, 33, 54, 82, 96, 114, 201, 226, 235, 256, 280, 290, 310, 336, 379, 389, 407, 414, 500, 550, 567, 612, 666, 767, 843, 934, 944, 950, 955, 963, 965, 1005, 1043, 1058, 1074, 1089, 1116, 1222, 1238, 1266, 1288, 1304, 1336, 1376, 1402, 1405, 1409, 1413, 1435, 1474, 1480, 1486, 1488, 1492, 1493, 1516, 1516, 1525, 1814, 2294, 3025, 3027, 3031, 3042, 3066, 3089, 3101, 3103, 3104, 3106, 3108, 3110, 3111, 3141, 3186
Zero-point energy: 602.6 kJ/mol
Entropy at 298.15 K (vibrations below 60 cm^-1 counted as 60): 493.0 J/(mol K)
Rotational constants (GHz): 1.178, 0.652, 0.505

## O=C1O[C@@H](O)C[C@@H]1S, C4H6O3S

Harmonic vibrations (cm^-1): 79, 119, 164, 238, 287, 349, 406, 493, 519, 549, 699, 785, 794, 873, 928, 952, 969, 1043, 1073, 1124, 1171, 1214, 1242, 1258, 1317, 1354, 1400, 1452, 1493, 1859, 2698, 3079, 3086, 3106, 3160, 3834
Zero-point energy: 270.2 kJ/mol
Entropy at 298.15 K (vibrations below 60 cm^-1 counted as 60): 367.5 J/(mol K)
Rotational constants (GHz): 2.975, 1.354, 1.026

## O=C1O[C@@H](O)C[C@H]1S, C4H6O3S

Harmonic vibrations (cm^-1): 106, 135, 187, 274, 299, 405, 466, 492, 534, 647, 684, 773, 782, 883, 888, 906, 976, 1047, 1060, 1128, 1177, 1220, 1252, 1260, 1336, 1355, 1389, 1470, 1493, 1849, 2696, 3080, 3133, 3141, 3152, 3742
Zero-point energy: 271.6 kJ/mol
Entropy at 298.15 K (vibrations below 60 cm^-1 counted as 60): 358.6 J/(mol K)
Rotational constants (GHz): 2.130, 1.852, 1.281